A distorted molecule, calculated positions (Å), displacements from the relaxed shape (Å), forces (eV/Å, ±0.009) and work on the way back, half of force times distance (eV). Atoms in the order of the SMILES, hydrogens last

# CC(=O)Cc1cccc(C#N)c1

atom x y z dx dy dz Fx Fy Fz work
C1 2.87 0.26 0.04 -0.02 0.03 0.03 3.63 1.21 -0.66 0.03
C2 2.25 -0.46 -1.06 0.14 0.03 0.00 -4.58 1.43 1.13 0.30
O3 2.50 -1.57 -1.34 0.06 0.01 0.14 1.34 -2.41 -1.35 0.07
C4 0.82 0.09 -1.52 -0.04 -0.11 0.06 8.64 7.07 -2.68 0.64
C5 -0.19 -0.05 -0.74 0.09 -0.01 -0.13 -11.42 -1.80 11.47 1.25
C6 -0.83 -1.36 -0.35 -0.06 -0.03 0.09 9.02 3.36 -9.18 0.73
C7 -1.69 -1.50 0.55 0.11 0.08 0.09 -4.35 -7.48 2.52 0.43
C8 -2.22 -0.54 1.25 0.12 0.01 0.04 -4.39 3.85 4.00 0.16
C9 -1.88 0.82 1.10 -0.03 0.07 0.06 2.75 -5.16 -3.30 0.32
C10 -2.42 1.85 1.74 -0.02 0.02 -0.07 -0.40 0.67 0.86 0.02
N11 -2.75 2.68 2.44 0.08 -0.02 0.01 -1.22 2.47 1.66 0.07
C12 -0.83 0.97 0.18 -0.01 -0.03 0.05 3.19 2.69 -3.34 0.14
H13 2.23 0.57 0.86 0.02 -0.03 0.08 0.05 0.04 -0.43 0.02
H14 3.63 -0.49 0.31 0.00 -0.06 -0.13 -0.10 0.48 0.89 0.07
H15 3.53 1.11 -0.42 0.15 0.01 0.01 -1.50 -1.03 1.06 0.11
H16 0.91 1.33 -1.63 -0.13 0.06 0.05 0.30 -2.78 0.06 0.10
H17 0.73 -0.17 -2.47 0.10 0.05 0.08 -0.68 -1.74 -4.22 0.25
H18 -0.34 -2.04 -1.09 0.00 0.11 -0.08 -1.18 -0.72 1.36 0.09
H19 -2.09 -2.59 0.63 0.08 0.00 0.04 0.57 2.14 0.35 -0.03
H20 -3.10 -0.77 1.90 0.04 -0.04 -0.02 1.02 0.19 -0.45 -0.02
H21 -0.46 2.10 0.03 -0.01 0.09 0.02 -0.71 -2.48 0.25 0.11

Sum of the work: 4.85 eV. Energy above the relaxed shape: 4.69 eV